Conformers, calculated (gas phase, atoms numbered as in the SMILES, hydrogens last, from a machine-learned potential, ±0.004 eV)

**CNc1cn[nH]c1C**

conformer,shape,energy above the lowest (eV)
1,C1-N2-C3-C4 -7°,0.000
2,C1-N2-C3-C4 -96°,0.006

**C[Si](C)(C)CCc1cccs1**

conformer,shape,energy above the lowest (eV)
1,C1-Si2-C5-C6 46°; Si2-C5-C6-C7 60°; C5-C6-C7-C8 -117°,0.000
2,C1-Si2-C5-C6 65°; Si2-C5-C6-C7 -178°; C5-C6-C7-C8 -109°,0.044

**NC(=O)C/C(O)=C/c1ccc(N)cc1**

conformer,shape,energy above the lowest (eV)
1,H15-N1-C2-O3 175°; N1-C2-C4-C5 129°; C2-C4-C5-O6 52°; C4-C5-O6-H19 -22°; C5-C7-C8-C9 -177°; hydrogen bond O6-H···O3 1.84 Å,0.000
2,H15-N1-C2-O3 -3°; N1-C2-C4-C5 -132°; C2-C4-C5-O6 -51°; C4-C5-O6-H19 23°; C5-C7-C8-C9 178°; hydrogen bond O6-H···O3 1.83 Å,0.001
3,H15-N1-C2-O3 -4°; N1-C2-C4-C5 -127°; C2-C4-C5-O6 -52°; C4-C5-O6-H19 21°; C5-C7-C8-C9 178°; hydrogen bond O6-H···O3 1.85 Å,0.001
4,H15-N1-C2-O3 4°; N1-C2-C4-C5 43°; C2-C4-C5-O6 -72°; C4-C5-O6-H19 174°; C5-C7-C8-C9 -47°,0.066

**NC(=O)C/C(O)=C\c1ccc(N)cc1**

conformer,shape,energy above the lowest (eV)
1,H15-N1-C2-O3 173°; N1-C2-C4-C5 128°; C2-C4-C5-O6 50°; C4-C5-O6-H19 -21°; C5-C7-C8-C9 133°; hydrogen bond O6-H···O3 1.85 Å,0.000
2,H15-N1-C2-O3 -4°; N1-C2-C4-C5 -127°; C2-C4-C5-O6 -50°; C4-C5-O6-H19 21°; C5-C7-C8-C9 -135°; hydrogen bond O6-H···O3 1.85 Å,0.011
3,H15-N1-C2-O3 1°; N1-C2-C4-C5 129°; C2-C4-C5-O6 58°; C4-C5-O6-H19 -29°; C5-C7-C8-C9 53°; hydrogen bond O6-H···O3 1.91 Å,0.018

**CCc1nc(N(C)C)cs1**

conformer,shape,energy above the lowest (eV)
1,C1-C2-C3-N4 -81°; N4-C5-N6-C7 174°,0.000
2,C1-C2-C3-N4 50°; N4-C5-N6-C7 -173°,0.001

**c1cc2c(nn1)NC[C@H]2O[C@H]1CCC[C@H]2CC[C@H]21**

conformer,shape,energy above the lowest (eV)
1,C8-C9-O10-C11 -68°; C9-O10-C11-C12 174°,0.000
2,C8-C9-O10-C11 -153°; C9-O10-C11-C12 82°,0.033
3,C8-C9-O10-C11 58°; C9-O10-C11-C12 104°,0.048
4,C8-C9-O10-C11 63°; C9-O10-C11-C12 125°,0.069